Deprotonation enthalpies, calculated (isolated molecules, 298.15 K, ±0.7 kcal/mol)

**CP(C)c1ccc(CCO)cc1**

ion formed	atom	deprotonation enthalpy (kcal/mol)
CP(C)c1ccc(CC[O-])cc1	O	369.3

**CP(C)c1ccc(Cc2ccc3nn[nH]c3c2)c2ccccc12**

ion formed	atom	deprotonation enthalpy (kcal/mol)
CP(C)c1ccc(Cc2ccc3nn[n-]c3c2)c2ccccc12	N	334.5

**CP(C)c1ccc(NO)cc1N**

ion formed	atom	deprotonation enthalpy (kcal/mol)
CP(C)c1ccc([N-]O)cc1N	N	352.2
CP(C)c1ccc(N[O-])cc1N	O	354.9
CP(C)c1ccc(NO)cc1[NH-]	N	359.3

**CP(C)c1ccc([N+](=O)[O-])c(Nc2cc(C(C)(C)C)c(F)cn2)c1**

ion formed	atom	deprotonation enthalpy (kcal/mol)
CP(C)c1ccc([N+](=O)[O-])c([N-]c2cc(C(C)(C)C)c(F)cn2)c1	N	341.7

**CP(C)c1cccc(C(O)C2CNc3cnccc32)c1**

ion formed	atom	deprotonation enthalpy (kcal/mol)
CP(C)c1cccc(C(O)C2C[N-]c3cnccc32)c1	N	351.2
CP(C)c1cccc(C([O-])C2CNc3cnccc32)c1	O	356.0